Reaction enthalpies from bond strengths (computed, isolated molecules, 298.15 K, bond dissociation enthalpies in kJ/mol, ±3 kJ/mol)

COC(=O)C1CCN([N+](=O)[O-])C(=O)C1 + hydrogen sulfide, S -> COC(=O)C1CCN(S)C(=O)C1 + O=[NH+][O-]; broken N-N in COC(=O)C1CCN([N+](=O)[O-])C(=O)C1 187, S-H in hydrogen sulfide, S 380; formed N-S in COC(=O)C1CCN(S)C(=O)C1 288, N-H in O=[NH+][O-] 294; ΔH 567 - 582 = -15 kJ/mol